Computed positions (Å) and forces (eV/Å, ±0.009), one bond to hydrogen stretched or pressed. Atoms in the order of the SMILES, hydrogens last

molecule,bond,relaxed length (Å),length (Å),"force on H, away from its neighbour (eV/Å)",energy above the relaxed shape (eV)
CC(=O)O[C@@H](CC=O)Cc1ccccc1,C13–H27,1.08,0.94,6.64,0.38
C(=C/C1CCC1)/C=C/C1CC1,C8–H22,1.09,1.42,-4.56,1.01
Clc1ccc(/C=N/Cc2ccc(Cl)cc2)cc1,C16–H27,1.07,1.19,-2.80,0.17
CS(=O)(=O)[C@@H](O)/C=C\F,C7–H15,1.08,1.41,-4.86,1.06
C/C=C/OC[C@@H]1CO1,C1–H9,1.10,0.96,6.36,0.37
C=C[C@@H]([SiH3])O/C=C\CCO,C2–H13,1.09,0.96,6.58,0.38

CC(=O)O[C@@H](CC=O)Cc1ccccc1:

{"atoms": ["C", "C", "O", "O", "C", "C", "C", "O", "C", "C", "C", "C", "C", "C", "C", "H", "H", "H", "H", "H", "H", "H", "H", "H", "H", "H", "H", "H", "H"],
 "positions": [[-3.34, -2.12, -0.15], [-2.94, -0.68, -0.13], [-3.68, 0.24, 0.12], [-1.64, -0.54, -0.42], [-1.13, 0.81, -0.45], [-0.88, 1.26, 0.98], [-0.46, 2.7, 1.11], [-0.32, 3.46, 0.19], [0.12, 0.79, -1.33], [1.31, 0.1, -0.7], [2.34, 0.86, -0.15], [3.43, 0.24, 0.45], [3.5, -1.15, 0.52], [2.47, -1.91, -0.03], [1.38, -1.29, -0.63], [-4.41, -2.21, -0.02], [-3.04, -2.59, -1.08], [-2.83, -2.65, 0.66], [-1.88, 1.45, -0.91], [-0.13, 0.64, 1.46], [-1.8, 1.15, 1.56], [-0.27, 3.03, 2.15], [0.37, 1.82, -1.56], [-0.15, 0.29, -2.26], [2.3, 1.94, -0.21], [4.23, 0.84, 0.87], [4.24, -1.57, 0.93], [2.52, -2.99, 0.01], [0.59, -1.88, -1.06]],
 "forces": [[0.02, -0.02, -0.01], [0.04, -0.04, 0.01], [-0.03, 0.04, 0.01], [-0.01, 0.01, -0.01], [0.01, -0.02, -0.01], [0.01, 0.02, -0.01], [0.02, -0.01, 0.03], [-0.01, 0.01, -0.01], [-0.01, -0.01, 0.01], [0.04, -0.01, 0.02], [0.0, 0.02, 0.0], [-0.16, 0.03, -0.08], [-5.01, 2.83, -2.77], [-0.09, 0.13, -0.04], [0.02, -0.03, 0.0], [-0.02, 0.0, 0.01], [0.0, 0.01, 0.01], [-0.01, 0.01, -0.02], [-0.01, 0.0, 0.0], [0.0, 0.0, 0.0], [-0.02, 0.0, 0.01], [-0.01, -0.01, -0.02], [0.0, 0.02, 0.0], [0.0, 0.0, 0.0], [0.0, 0.01, 0.0], [0.02, 0.0, 0.01], [5.2, -2.97, 2.87], [0.01, -0.02, 0.0], [-0.02, -0.01, -0.01]]}

C(=C/C1CCC1)/C=C/C1CC1:

{"atoms": ["C", "C", "C", "C", "C", "C", "C", "C", "C", "C", "C", "H", "H", "H", "H", "H", "H", "H", "H", "H", "H", "H", "H", "H", "H", "H", "H"],
 "positions": [[-1.44, 0.74, -0.34], [-0.71, 1.77, 0.13], [0.74, 1.77, 0.46], [1.63, 2.88, -0.15], [2.4, 2.93, 1.19], [1.17, 2.29, 1.86], [-0.96, -0.6, -0.62], [-1.76, -1.58, -1.06], [-1.36, -2.98, -1.34], [-1.37, -3.99, -0.22], [-0.07, -3.55, -0.83], [-2.49, 0.91, -0.53], [-1.22, 2.71, 0.28], [1.19, 0.79, 0.29], [2.18, 2.64, -1.06], [1.05, 3.79, -0.3], [3.25, 2.25, 1.19], [2.73, 3.9, 1.55], [1.32, 1.56, 2.65], [0.47, 3.05, 2.21], [0.09, -0.81, -0.47], [-3.13, -1.28, -1.28], [-1.7, -3.36, -2.29], [-1.6, -3.62, 0.77], [-1.73, -4.99, -0.43], [0.45, -4.24, -1.47], [0.57, -2.91, -0.24]],
 "forces": [[0.04, 0.09, 0.04], [0.0, -0.03, -0.01], [-0.03, 0.02, 0.02], [0.02, -0.02, -0.02], [0.02, 0.03, 0.0], [-0.01, -0.02, 0.0], [-0.51, 0.18, -0.06], [-3.59, 0.71, -0.6], [-0.41, 0.06, -0.1], [-0.01, -0.01, 0.01], [0.05, 0.03, 0.08], [0.01, -0.04, -0.01], [0.0, 0.0, 0.0], [0.01, -0.01, 0.0], [-0.01, 0.0, 0.01], [0.0, 0.01, 0.0], [0.01, -0.01, 0.0], [-0.01, -0.01, 0.0], [0.0, 0.01, 0.0], [0.0, -0.01, 0.0], [-0.01, -0.08, -0.03], [4.4, -0.95, 0.71], [0.01, 0.01, 0.01], [0.0, 0.01, -0.02], [0.0, 0.01, -0.01], [0.0, 0.02, -0.03], [0.0, -0.01, 0.01]]}

Clc1ccc(/C=N/Cc2ccc(Cl)cc2)cc1:

{"atoms": ["Cl", "C", "C", "C", "C", "C", "N", "C", "C", "C", "C", "C", "Cl", "C", "C", "C", "C", "H", "H", "H", "H", "H", "H", "H", "H", "H", "H", "H"],
 "positions": [[4.2, -4.98, 0.19], [2.97, -3.79, 0.48], [2.86, -3.21, 1.73], [1.88, -2.26, 1.95], [1.01, -1.88, 0.92], [-0.02, -0.87, 1.18], [-0.85, -0.5, 0.29], [-1.8, 0.53, 0.67], [-1.68, 1.73, -0.24], [-1.65, 1.57, -1.62], [-1.54, 2.66, -2.46], [-1.47, 3.94, -1.91], [-1.33, 5.31, -2.96], [-1.49, 4.12, -0.54], [-1.6, 3.01, 0.29], [1.14, -2.48, -0.34], [2.12, -3.44, -0.56], [3.54, -3.5, 2.52], [1.78, -1.79, 2.92], [-0.02, -0.43, 2.19], [-1.68, 0.85, 1.71], [-2.8, 0.1, 0.57], [-1.69, 0.57, -2.04], [-1.52, 2.54, -3.54], [-1.42, 5.12, -0.13], [-1.61, 3.15, 1.36], [0.39, -2.16, -1.2], [2.23, -3.9, -1.53]],
 "forces": [[-0.01, 0.0, 0.0], [-0.01, 0.02, 0.02], [0.03, -0.02, 0.02], [0.02, -0.01, -0.01], [-0.07, 0.02, -0.09], [-0.02, 0.02, 0.01], [-0.01, 0.02, 0.01], [0.0, 0.02, 0.01], [0.0, -0.04, -0.04], [0.0, -0.01, 0.03], [0.0, -0.02, -0.03], [0.01, 0.04, -0.01], [0.0, -0.01, 0.01], [0.0, 0.01, 0.01], [0.0, 0.01, 0.03], [-1.61, 0.7, -1.89], [-0.04, -0.01, -0.1], [-0.02, 0.01, -0.02], [-0.01, 0.0, 0.0], [0.0, -0.01, -0.02], [0.0, -0.01, 0.0], [0.0, 0.0, -0.01], [0.0, 0.01, 0.0], [0.0, 0.0, 0.01], [0.0, 0.0, 0.0], [0.0, 0.0, -0.01], [1.75, -0.75, 2.06], [0.0, 0.0, 0.01]]}

CS(=O)(=O)[C@@H](O)/C=C\F:

{"atoms": ["C", "S", "O", "O", "C", "O", "C", "C", "F", "H", "H", "H", "H", "H", "H", "H"],
 "positions": [[-1.74, -0.68, 0.73], [-0.47, 0.46, 1.19], [-0.07, 0.16, 2.54], [-0.88, 1.79, 0.83], [0.96, -0.01, 0.17], [1.43, -1.25, 0.62], [0.62, -0.11, -1.27], [0.82, 0.86, -2.15], [1.36, 2.03, -1.8], [-2.54, -0.53, 1.45], [-1.34, -1.69, 0.81], [-2.08, -0.45, -0.27], [1.65, 0.81, 0.36], [1.52, -1.18, 1.58], [0.06, -1.32, -1.73], [0.58, 0.81, -3.2]],
 "forces": [[-0.01, 0.01, 0.0], [-0.06, -0.04, 0.03], [0.02, 0.01, -0.02], [0.01, 0.02, -0.01], [-0.15, -0.35, -0.02], [0.02, 0.04, 0.02], [-1.66, -3.61, -1.4], [-0.16, -0.28, -0.19], [0.03, 0.01, 0.07], [0.01, 0.01, 0.0], [0.0, -0.01, 0.0], [0.01, 0.0, 0.0], [0.02, 0.02, -0.07], [0.01, 0.01, 0.02], [1.92, 4.18, 1.58], [-0.01, 0.0, -0.03]]}

C/C=C/OC[C@@H]1CO1:

{"atoms": ["C", "C", "C", "O", "C", "C", "C", "O", "H", "H", "H", "H", "H", "H", "H", "H", "H", "H"],
 "positions": [[-2.9, -1.73, 0.3], [-1.71, -0.85, 0.09], [-0.5, -1.35, -0.16], [0.66, -0.67, -0.36], [0.57, 0.74, -0.33], [1.94, 1.28, -0.6], [2.82, 1.66, 0.49], [2.11, 2.65, -0.26], [-3.57, -1.57, -0.37], [-3.35, -1.55, 1.27], [-2.62, -2.78, 0.24], [-1.86, 0.22, 0.14], [-0.32, -2.42, -0.21], [0.22, 1.08, 0.64], [-0.14, 1.08, -1.09], [2.38, 0.98, -1.55], [2.47, 1.54, 1.51], [3.89, 1.66, 0.35]],
 "forces": [[4.19, -1.06, 4.22], [0.05, 0.04, 0.05], [0.04, -0.02, 0.0], [-0.01, 0.03, 0.0], [0.01, -0.04, -0.02], [0.01, 0.0, 0.02], [-0.02, -0.01, -0.02], [0.01, 0.0, 0.0], [-4.45, 1.11, -4.4], [0.09, -0.03, 0.07], [0.07, -0.03, 0.07], [0.01, -0.02, 0.0], [0.0, 0.0, 0.01], [0.0, 0.0, 0.01], [-0.01, 0.0, -0.01], [0.0, 0.01, 0.0], [0.0, 0.0, 0.01], [0.01, 0.01, -0.01]]}

C=C[C@@H]([SiH3])O/C=C\CCO:

{"atoms": ["C", "C", "C", "Si", "O", "C", "C", "C", "C", "O", "H", "H", "H", "H", "H", "H", "H", "H", "H", "H", "H", "H", "H", "H"],
 "positions": [[-1.5, 0.69, 3.18], [-0.74, 0.02, 2.33], [0.18, 0.67, 1.34], [2.0, 0.46, 1.83], [0.06, 0.07, 0.03], [-1.14, 0.31, -0.59], [-1.38, 0.04, -1.87], [-0.49, -0.54, -2.93], [0.96, -0.81, -2.57], [1.12, -1.87, -1.64], [-2.11, 0.18, 3.92], [-1.53, 1.77, 3.18], [-0.73, -0.94, 2.34], [-0.05, 1.74, 1.27], [2.2, 1.16, 3.11], [2.85, 1.06, 0.79], [2.29, -0.97, 1.97], [-1.91, 0.73, 0.05], [-2.39, 0.26, -2.19], [-0.93, -1.48, -3.29], [-0.5, 0.14, -3.79], [1.49, -1.12, -3.47], [1.44, 0.1, -2.2], [0.82, -1.53, -0.79]],
 "forces": [[0.02, 0.13, -0.03], [-0.08, 6.34, -0.08], [-0.02, 0.13, 0.04], [-0.01, 0.02, -0.02], [0.02, -0.02, 0.0], [-0.02, 0.0, -0.01], [-0.02, 0.0, 0.0], [0.04, 0.03, -0.01], [-0.02, 0.0, 0.01], [0.0, 0.0, 0.02], [0.0, -0.01, 0.0], [-0.02, 0.01, 0.02], [0.08, -6.58, 0.09], [0.02, -0.01, -0.01], [0.0, 0.0, 0.0], [0.0, -0.01, 0.01], [0.0, 0.0, 0.0], [0.0, 0.01, 0.01], [0.01, 0.0, 0.0], [-0.01, -0.01, 0.0], [0.0, -0.01, 0.0], [0.0, 0.0, 0.0], [0.0, 0.0, 0.0], [0.01, -0.01, -0.01]]}